## Bond dissociation enthalpies (computed, gas phase, 298.15 K, some bonds left out, machine-learned potential, ±1.9 kJ/mol)

### C=CC=CC(=O)Cl

bond: radicals formed, bond dissociation enthalpy (kJ/mol)
- C-C: [CH]=C + [CH]=CC(=O)Cl, 494.5
- C-H: C=CC=[C]C(=O)Cl + [H], 471.8
- C-H: [CH]=CC=CC(=O)Cl + [H], 469.6
- C-H: C=C[C]=CC(=O)Cl + [H], 431.0
- C-C: [CH]=CC=C + O=[C]Cl, 419.5
- C-H: C=[C]C=CC(=O)Cl + [H], 410.5
- C-Cl: C=CC=C[C]=O + [Cl], 350.1

### C=CC=CC(=O)F

- C-F: C=CC=C[C]=O + [F], 505.1
- C-C: [CH]=C + [CH]=CC(=O)F, 495.5
- C-H: C=CC=[C]C(=O)F + [H], 477.4
- C-H: [CH]=CC=CC(=O)F + [H], 469.5
- C-C: [CH]=CC=C + O=[C]F, 459.3
- C-H: C=C[C]=CC(=O)F + [H], 433.6
- C-H: C=[C]C=CC(=O)F + [H], 412.4

### C=CC=CC(=O)N(C)C

- C-C: [CH]=C + [CH]=CC(=O)N(C)C, 493.0
- C-H: [CH]=CC=CC(=O)N(C)C + [H], 469.1
- C-H: C=CC=[C]C(=O)N(C)C + [H], 451.0
- C-H: C=C[C]=CC(=O)N(C)C + [H], 429.5
- C-H: C=[C]C=CC(=O)N(C)C + [H], 411.7
- C-C: [CH]=CC=C + CN(C)[C]=O, 407.4
- C-H: [CH2]N(C)C(=O)C=CC=C + [H], 383.5
- C-N: C=CC=C[C]=O + C[N]C, 370.5
- C-N: C=CC=CC(=O)[N]C + [CH3], 362.9

### C=CC=CC(=O)Oc1ccccc1

- C-C: [CH]=C + [CH]=CC(=O)Oc1ccccc1, 494.8
- C-H: C=CC=CC(=O)Oc1[c]cccc1 + [H], 479.8
- C-H: C=CC=[C]C(=O)Oc1ccccc1 + [H], 474.5
- C-H: C=CC=CC(=O)Oc1cc[c]cc1 + [H], 474.2
- C-H: C=CC=CC(=O)Oc1c[c]ccc1 + [H], 472.3
- C-H: [CH]=CC=CC(=O)Oc1ccccc1 + [H], 469.1
- C-H: C=C[C]=CC(=O)Oc1ccccc1 + [H], 461.3
- C-O: C=CC=CC([O])=O + [c]1ccccc1, 420.8
- C-H: C=[C]C=CC(=O)Oc1ccccc1 + [H], 413.0
- C-O: C=CC=C[C]=O + [O]c1ccccc1, 317.1